Geometry, computed (gas phase, Å, at the energy minimum)

C=C(C)/C=N\COC(F)(F)F, C6H8F3NO

Rotational constants (GHz): 2.279, 0.543, 0.536

19
C=C(C)/C=N\COC(F)(F)F
C 1.689 1.013 -0.841
C 1.590 0.094 0.125
H 1.608 0.190 2.269
H 3.002 -0.616 1.571
H -0.880 0.714 -0.602
F -2.499 -0.594 1.203
H 2.875 1.145 1.486
C -3.086 -0.134 0.094
N -0.334 -1.342 -0.565
F -3.110 1.203 0.211
O -2.477 -0.534 -1.027
C 0.813 -1.155 -0.042
C -1.077 -0.238 -1.099
H -0.879 -0.141 -2.163
F -4.333 -0.564 0.068
C 2.311 0.217 1.436
H 2.294 1.899 -0.704
H 1.283 -2.043 0.380
H 1.210 0.886 -1.801

C=C(C)/C=N/Cc1ccc(C)cc1, C12H15N

Rotational constants (GHz): 1.978, 0.316, 0.301

28
C=C(C)/C=N/Cc1ccc(C)cc1
C 2.770 1.443 0.390
H 0.821 -1.489 -1.170
C -3.542 -0.640 0.492
H -4.631 -1.241 -1.246
C 2.347 -0.009 -1.461
C -4.595 -0.087 1.109
H 5.038 1.166 -1.754
C 0.039 -1.011 1.385
H 3.303 2.275 0.833
H -2.942 -0.785 -1.551
C -2.240 -0.610 1.165
H 3.797 1.930 -2.738
H -3.294 -2.322 -0.801
N -1.201 -1.115 0.632
C -3.617 -1.283 -0.856
C 1.377 -0.674 -0.726
C 4.125 1.760 -1.713
H -2.210 -0.127 2.149
H -4.490 0.371 2.083
C 3.063 1.059 -0.914
C 1.090 -0.286 0.583
H 4.374 2.723 -1.271
C 1.793 0.780 1.130
H -5.575 -0.078 0.653
H 0.379 -2.029 1.590
H -0.105 -0.506 2.347
H 2.551 -0.318 -2.479
H 1.576 1.103 2.140

C=C(C)/C=N\Cc1ccc(C)cc1, C12H15N

Rotational constants (GHz): 1.995, 0.369, 0.358

28
C=C(C)/C=N\Cc1ccc(C)cc1
H -1.952 -0.389 -0.309
H -1.926 1.529 2.448
C 2.593 -1.804 0.092
H -0.607 -2.797 -0.478
C -3.389 2.912 0.623
H 1.564 -3.683 0.254
H 3.895 -2.537 1.635
N -1.227 1.073 -1.673
C 3.912 -2.347 0.561
C 1.210 0.042 -0.664
C -1.634 2.047 -0.959
H -1.620 3.023 -1.447
C 2.441 -0.465 -0.251
H 4.719 -1.645 0.360
H -3.218 3.929 0.266
H -3.670 2.957 1.673
C 1.472 -2.634 0.002
H 1.119 1.084 -0.934
H -1.633 -0.914 -1.965
H 4.149 -3.288 0.066
H 3.297 0.196 -0.199
C -1.266 -0.282 -1.155
C -1.543 1.451 1.439
H -4.229 2.510 0.055
C -2.162 2.070 0.429
C 0.247 -2.135 -0.411
H -0.638 0.880 1.288
C 0.098 -0.787 -0.745

C=C(C)C/N=C/[N+](=O)[O-], C5H8N2O2

Rotational constants (GHz): 3.942, 0.729, 0.667

17
C=C(C)C/N=C/[N+](=O)[O-]
H -2.008 1.616 1.025
C 0.120 -0.383 2.344
N 1.440 -0.192 -2.920
H 1.062 -1.802 -1.580
C -0.934 1.574 1.212
N -0.063 -0.072 -1.106
H 0.447 -1.414 2.351
C 0.748 -0.774 -1.741
O 1.231 0.962 -3.225
H -0.723 2.095 2.143
C -0.468 0.153 1.275
H -0.447 2.100 0.391
H 0.283 0.198 3.241
H -0.383 -1.714 0.214
O 2.190 -0.975 -3.494
C -0.712 -0.684 0.048
H -1.781 -0.691 -0.177

C=C/C=N/C, C4H7N

Rotational constants (GHz): 29.842, 2.344, 2.203

12
C=C/C=N/C
H -1.401 1.181 2.031
C 1.934 -0.767 -0.937
C -1.443 0.302 0.115
N 0.505 -0.536 -0.973
H 2.395 -0.259 -1.783
H 0.589 0.315 0.915
H 2.124 -1.832 -1.057
C -2.000 0.891 1.177
H -2.031 0.008 -0.744
H 2.403 -0.420 -0.010
H -3.059 1.096 1.219
C -0.014 0.022 0.046

C=C/C=N\C, C4H7N

Rotational constants (GHz): 16.222, 2.944, 2.531

12
C=C/C=N\C
N -1.449 -0.378 -0.513
H 1.140 -0.397 0.487
H -1.024 1.590 -0.567
C 1.428 1.679 0.360
H 2.435 1.666 0.749
H -1.774 -2.429 -0.419
H -0.740 -1.815 0.872
C -0.652 0.598 -0.315
H -0.101 -1.992 -0.769
C -0.984 -1.721 -0.188
C 0.713 0.558 0.214
H 1.010 2.640 0.090